## Conformers of CN(C(F)F)[C@@]1(OCc2ccccc2)CCC[C@H]2CCCCC[C@@H]21 (computed, gas phase, atoms numbered as in the SMILES, hydrogens last, machine-learned potential, ±0.4 kJ/mol)

conformer: shape | energy above the lowest (kJ/mol)
1: C1-N2-C3-F4 67°; C1-N2-C6-O7 -168°; N2-C6-O7-C8 67°; C6-O7-C8-C9 -159°; O7-C8-C9-C10 -14°; N2 on C6 equatorial; O7 on C6 axial; C19 on C18 equatorial; C23 on C24 equatorial | 0.0
2: C1-N2-C3-F4 57°; C1-N2-C6-O7 -60°; N2-C6-O7-C8 -43°; C6-O7-C8-C9 -155°; O7-C8-C9-C10 155°; N2 on C6 equatorial; O7 on C6 axial; C19 on C18 equatorial; C23 on C24 equatorial | 2.6
3: C1-N2-C3-F4 70°; C1-N2-C6-O7 -166°; N2-C6-O7-C8 66°; C6-O7-C8-C9 -164°; O7-C8-C9-C10 -52°; N2 on C6 equatorial; O7 on C6 axial; C19 on C18 equatorial; C23 on C24 equatorial | 8.4
4: C1-N2-C3-F4 62°; C1-N2-C6-O7 -173°; N2-C6-O7-C8 87°; C6-O7-C8-C9 113°; O7-C8-C9-C10 40°; N2 on C6 equatorial; O7 on C6 axial; C19 on C18 equatorial; C23 on C24 equatorial | 9.7
5: C1-N2-C3-F4 -51°; C1-N2-C6-O7 98°; N2-C6-O7-C8 -59°; C6-O7-C8-C9 -171°; O7-C8-C9-C10 105° | 14.0